Computed reaction energies (gas phase, 298.15 K, ±0.7 kcal/mol)

reaction	type	ΔH (kcal/mol)	Gibbs energy of reaction (kcal/mol)
CN1CCC(N(C)C)CC1=O + chlorine (ClCl) → CN1CCC(N(C)CCl)CC1=O + hydrogen chloride (Cl)	chlorination of a saturated carbon	-34.7	-34.2
CN1CCC(N(C)C)CC1=O + chlorine (ClCl) → CN(C)C1CC(=O)N(C)C(Cl)C1 + hydrogen chloride (Cl)	chlorination of a saturated carbon	-33.3	-32.5
CN1CCC(O)CC1=O + chlorine (ClCl) → CN1CCC(O)(Cl)CC1=O + hydrogen chloride (Cl)	chlorination of a saturated carbon	-34.8	-34.0
CN1CCC(O)CC1=O → CN1CCC(=O)CC1=O + hydrogen ([H][H])	loss of hydrogen from the alcohol	16.2	7.0